A distorted molecule: computed positions (Å) and forces (kcal/mol/Å, ±0.2); atoms in the order of the SMILES, hydrogens last

**COCC(=O)/N=C\c1ccncc1**

Energy above the relaxed shape: 24.3 kcal/mol

23
positions, forces
C -1.650 -0.542 3.441 -0.1 -162.0 97.0
O -0.562 -0.853 2.666 6.7 32.0 -24.2
C -0.383 0.274 1.873 21.3 4.8 -19.8
C -1.382 0.376 0.726 0.7 0.1 -0.8
O -2.298 -0.388 0.551 -0.2 -0.7 -0.5
N -1.188 1.525 -0.047 0.8 0.1 -0.3
C -0.394 1.609 -1.037 -0.6 0.3 0.8
C 0.476 0.569 -1.621 0.2 -0.2 0.1
C 0.272 -0.804 -1.482 -0.1 -0.2 0.0
C 1.190 -1.672 -2.062 0.3 0.4 -0.2
N 2.265 -1.276 -2.750 -0.4 0.3 0.1
C 2.445 0.040 -2.887 0.5 -0.8 0.0
C 1.584 0.990 -2.356 -0.1 0.6 -0.1
H -2.594 -0.596 3.015 -33.7 16.3 -30.7
H -1.699 -1.644 4.133 -5.3 66.4 -34.6
H -1.503 0.119 4.234 9.2 42.4 16.0
H -0.434 1.204 2.453 0.9 -1.5 -0.4
H 0.615 0.216 1.431 0.2 2.0 -2.1
H -0.312 2.587 -1.508 -0.1 -0.1 0.0
H -0.586 -1.201 -0.963 0.1 -0.1 -0.1
H 1.052 -2.740 -1.973 -0.1 -0.2 0.0
H 3.317 0.345 -3.450 -0.2 0.1 0.0
H 1.779 2.044 -2.503 -0.1 -0.1 -0.1